## Effects of one substituent, calculated (gas phase, 298.15 K, ±0.5 kcal/mol)

### Bond dissociation enthalpy

| substituent | molecule | product | bond dissociation enthalpy (kcal/mol) |
| --- | --- | --- | --- |
| formyl | NC(=O)CNC(=O)NCC=O | NC(=O)CNC(=O)N[CH]C=O + [H] | 78.8 |
| vinyl | C=CCNC(=O)NCC(N)=O | C=C[CH]NC(=O)NCC(N)=O + [H] | 80.4 |
| acetyl | CC(=O)CNC(=O)NCC(N)=O | CC(=O)[CH]NC(=O)NCC(N)=O + [H] | 80.9 |
| ethynyl | C#CCNC(=O)NCC(N)=O | C#C[CH]NC(=O)NCC(N)=O + [H] | 82.3 |
| phenyl | NC(=O)CNC(=O)NCc1ccccc1 | NC(=O)CNC(=O)N[CH]c1ccccc1 + [H] | 83.1 |
| carboxy | NC(=O)CNC(=O)NCC(=O)O | NC(=O)CNC(=O)N[CH]C(=O)O + [H] | 83.5 |
| methoxycarbonyl | COC(=O)CNC(=O)NCC(N)=O | COC(=O)[CH]NC(=O)NCC(N)=O + [H] | 84.0 |
| cyano | N#CCNC(=O)NCC(N)=O | N#C[CH]NC(=O)NCC(N)=O + [H] | 84.1 |
| carbamoyl | NC(=O)CNC(=O)NCC(N)=O | NC(=O)[CH]NC(=O)NCC(N)=O + [H] | 84.3 |
| nitro | NC(=O)CNC(=O)NC[N+](=O)[O-] | NC(=O)CNC(=O)N[CH][N+](=O)[O-] + [H] | 87.4 |
| mercapto | NC(=O)CNC(=O)NCS | NC(=O)CNC(=O)N[CH]S + [H] | 90.8 |
| methylthio | CSCNC(=O)NCC(N)=O | CS[CH]NC(=O)NCC(N)=O + [H] | 91.8 |
| methyl | CCNC(=O)NCC(N)=O | C[CH]NC(=O)NCC(N)=O + [H] | 92.5 |
| amino | NCNC(=O)NCC(N)=O | N[CH]NC(=O)NCC(N)=O + [H] | 92.7 |
| dimethylamino | CN(C)CNC(=O)NCC(N)=O | CN(C)[CH]NC(=O)NCC(N)=O + [H] | 92.7 |
| methylsulfonyl | CS(=O)(=O)CNC(=O)NCC(N)=O | CS(=O)(=O)[CH]NC(=O)NCC(N)=O + [H] | 93.0 |
| cyclopropyl | NC(=O)CNC(=O)NCC1CC1 | NC(=O)CNC(=O)N[CH]C1CC1 + [H] | 93.3 |
| ethyl | CCCNC(=O)NCC(N)=O | CC[CH]NC(=O)NCC(N)=O + [H] | 93.3 |
| aminomethyl | NCCNC(=O)NCC(N)=O | NC[CH]NC(=O)NCC(N)=O + [H] | 93.5 |
| hydroxymethyl | NC(=O)CNC(=O)NCCO | NC(=O)CNC(=O)N[CH]CO + [H] | 93.6 |
| H | CNC(=O)NCC(N)=O | [CH2]NC(=O)NCC(N)=O + [H] | 94.0 |
| acetamido | CC(=O)NCNC(=O)NCC(N)=O | CC(=O)N[CH]NC(=O)NCC(N)=O + [H] | 94.0 |
| methoxy | COCNC(=O)NCC(N)=O | CO[CH]NC(=O)NCC(N)=O + [H] | 94.1 |
| trifluoromethyl | NC(=O)CNC(=O)NCC(F)(F)F | NC(=O)CNC(=O)N[CH]C(F)(F)F + [H] | 94.4 |
| isopropyl | CC(C)CNC(=O)NCC(N)=O | CC(C)[CH]NC(=O)NCC(N)=O + [H] | 94.6 |
| tert-butyl | CC(C)(C)CNC(=O)NCC(N)=O | CC(C)(C)[CH]NC(=O)NCC(N)=O + [H] | 95.3 |
| benzyl | NC(=O)CNC(=O)NCCc1ccccc1 | NC(=O)CNC(=O)N[CH]Cc1ccccc1 + [H] | 95.5 |
| hydroxy | NC(=O)CNC(=O)NCO | NC(=O)CNC(=O)N[CH]O + [H] | 95.5 |
| chloro | NC(=O)CNC(=O)NCCl | NC(=O)CNC(=O)N[CH]Cl + [H] | 96.0 |
| bromo | NC(=O)CNC(=O)NCBr | NC(=O)CNC(=O)N[CH]Br + [H] | 96.8 |
| acetoxy | CC(=O)OCNC(=O)NCC(N)=O | CC(=O)O[CH]NC(=O)NCC(N)=O + [H] | 98.7 |
| fluoro | NC(=O)CNC(=O)NCF | NC(=O)CNC(=O)N[CH]F + [H] | 99.0 |

| substituent | molecule | product | bond dissociation enthalpy (kcal/mol) |
| --- | --- | --- | --- |
| carbamoyl | NCCc1cccc(C(N)=O)c1 | NCCc1cc[c]c(C(N)=O)c1 + [H] | 111.1 |
| dimethylamino | CN(C)c1cccc(CCN)c1 | CN(C)c1[c]ccc(CCN)c1 + [H] | 111.4 |
| tert-butyl | CC(C)(C)c1cccc(CCN)c1 | CC(C)(C)c1[c]ccc(CCN)c1 + [H] | 111.5 |
| acetyl | CC(=O)c1cccc(CCN)c1 | CC(=O)c1[c]ccc(CCN)c1 + [H] | 112.1 |
| isopropyl | CC(C)c1cccc(CCN)c1 | CC(C)c1[c]ccc(CCN)c1 + [H] | 112.3 |
| vinyl | C=Cc1cccc(CCN)c1 | C=Cc1[c]ccc(CCN)c1 + [H] | 112.5 |
| methylthio | CSc1cccc(CCN)c1 | CSc1[c]ccc(CCN)c1 + [H] | 112.6 |
| aminomethyl | NCCc1cccc(CN)c1 | NCCc1cc[c]c(CN)c1 + [H] | 112.7 |
| phenyl | NCCc1cccc(-c2ccccc2)c1 | NCCc1cc[c]c(-c2ccccc2)c1 + [H] | 112.7 |
| ethyl | CCc1cccc(CCN)c1 | CCc1[c]ccc(CCN)c1 + [H] | 112.7 |
| methyl | Cc1cccc(CCN)c1 | Cc1[c]ccc(CCN)c1 + [H] | 112.7 |
| H | NCCc1ccccc1 | NCCc1cc[c]cc1 + [H] | 112.9 |
| hydroxymethyl | NCCc1cccc(CO)c1 | NCCc1cc[c]c(CO)c1 + [H] | 112.9 |
| methoxy | COc1cccc(CCN)c1 | COc1[c]ccc(CCN)c1 + [H] | 112.9 |
| benzyl | NCCc1cccc(Cc2ccccc2)c1 | NCCc1cc[c]c(Cc2ccccc2)c1 + [H] | 112.9 |
| cyclopropyl | NCCc1cccc(C2CC2)c1 | NCCc1cc[c]c(C2CC2)c1 + [H] | 113.0 |
| mercapto | NCCc1cccc(S)c1 | NCCc1cc[c]c(S)c1 + [H] | 113.2 |
| acetamido | CC(=O)Nc1cccc(CCN)c1 | CC(=O)Nc1[c]ccc(CCN)c1 + [H] | 113.2 |
| amino | NCCc1cccc(N)c1 | NCCc1cc[c]c(N)c1 + [H] | 113.4 |
| formyl | NCCc1cccc(C=O)c1 | NCCc1cc[c]c(C=O)c1 + [H] | 113.6 |
| hydroxy | NCCc1cccc(O)c1 | NCCc1cc[c]c(O)c1 + [H] | 113.6 |
| methoxycarbonyl | COC(=O)c1cccc(CCN)c1 | COC(=O)c1[c]ccc(CCN)c1 + [H] | 113.9 |
| carboxy | NCCc1cccc(C(=O)O)c1 | NCCc1cc[c]c(C(=O)O)c1 + [H] | 114.0 |
| ethynyl | C#Cc1cccc(CCN)c1 | C#Cc1[c]ccc(CCN)c1 + [H] | 114.2 |
| bromo | NCCc1cccc(Br)c1 | NCCc1cc[c]c(Br)c1 + [H] | 114.3 |
| trifluoromethyl | NCCc1cccc(C(F)(F)F)c1 | NCCc1cc[c]c(C(F)(F)F)c1 + [H] | 114.4 |
| acetoxy | CC(=O)Oc1cccc(CCN)c1 | CC(=O)Oc1[c]ccc(CCN)c1 + [H] | 114.5 |
| methylsulfonyl | CS(=O)(=O)c1cccc(CCN)c1 | CS(=O)(=O)c1[c]ccc(CCN)c1 + [H] | 114.6 |
| chloro | NCCc1cccc(Cl)c1 | NCCc1cc[c]c(Cl)c1 + [H] | 114.7 |
| cyano | N#Cc1cccc(CCN)c1 | N#Cc1[c]ccc(CCN)c1 + [H] | 114.7 |
| fluoro | NCCc1cccc(F)c1 | NCCc1cc[c]c(F)c1 + [H] | 115.4 |
| nitro | NCCc1cccc([N+](=O)[O-])c1 | NCCc1cc[c]c([N+](=O)[O-])c1 + [H] | 115.7 |

### Proton affinity

| substituent | molecule | product | proton affinity (kcal/mol) |
| --- | --- | --- | --- |
| cyano | N#CCNC(=O)C(N)CO | N#CCNC(=O)C([NH3+])CO | 215.8 |
| nitro | NC(CO)C(=O)NC[N+](=O)[O-] | [NH3+]C(CO)C(=O)NC[N+](=O)[O-] | 216.6 |
| trifluoromethyl | NC(CO)C(=O)NCC(F)(F)F | [NH3+]C(CO)C(=O)NCC(F)(F)F | 217.6 |
| fluoro | NC(CO)C(=O)NCF | [NH3+]C(CO)C(=O)NCF | 217.8 |
| bromo | NC(CO)C(=O)NCBr | [NH3+]C(CO)C(=O)NCBr | 217.9 |
| chloro | NC(CO)C(=O)NCCl | [NH3+]C(CO)C(=O)NCCl | 218.4 |
| 4-nitrophenyl | NC(CO)C(=O)NCc1ccc([N+](=O)[O-])cc1 | [NH3+]C(CO)C(=O)NCc1ccc([N+](=O)[O-])cc1 | 218.8 |
| hydroxy | NC(CO)C(=O)NCO | [NH3+]C(CO)C(=O)NCO | 219.1 |
| mercapto | NC(CO)C(=O)NCS | [NH3+]C(CO)C(=O)NCS | 220.2 |
| methylsulfonyl | CS(=O)(=O)CNC(=O)C(N)CO | CS(=O)(=O)CNC(=O)C([NH3+])CO | 220.8 |
| methoxy | COCNC(=O)C(N)CO | COCNC(=O)C([NH3+])CO | 221.2 |
| methylthio | CSCNC(=O)C(N)CO | CSCNC(=O)C([NH3+])CO | 221.4 |
| ethynyl | C#CCNC(=O)C(N)CO | C#CCNC(=O)C([NH3+])CO | 221.4 |
| formyl | NC(CO)C(=O)NCC=O | [NH3+]C(CO)C(=O)NCC=O | 222.4 |
| H | CNC(=O)C(N)CO | CNC(=O)C([NH3+])CO | 222.9 |
| vinyl | C=CCNC(=O)C(N)CO | C=CCNC(=O)C([NH3+])CO | 223.1 |
| amino | NCNC(=O)C(N)CO | NCNC(=O)C([NH3+])CO | 223.2 |
| carboxy | NC(CO)C(=O)NCC(=O)O | [NH3+]C(CO)C(=O)NCC(=O)O | 223.5 |
| methyl | CCNC(=O)C(N)CO | CCNC(=O)C([NH3+])CO | 223.6 |
| ethyl | CCCNC(=O)C(N)CO | CCCNC(=O)C([NH3+])CO | 223.9 |
| isopropyl | CC(C)CNC(=O)C(N)CO | CC(C)CNC(=O)C([NH3+])CO | 224.1 |
| acetoxy | CC(=O)OCNC(=O)C(N)CO | CC(=O)OCNC(=O)C([NH3+])CO | 224.3 |
| tert-butyl | CC(C)(C)CNC(=O)C(N)CO | CC(C)(C)CNC(=O)C([NH3+])CO | 224.3 |
| phenyl | NC(CO)C(=O)NCc1ccccc1 | [NH3+]C(CO)C(=O)NCc1ccccc1 | 224.4 |
| acetyl | CC(=O)CNC(=O)C(N)CO | CC(=O)CNC(=O)C([NH3+])CO | 224.4 |
| acetamido | CC(=O)NCNC(=O)C(N)CO | CC(=O)NCNC(=O)C([NH3+])CO | 224.6 |
| cyclopropyl | NC(CO)C(=O)NCC1CC1 | [NH3+]C(CO)C(=O)NCC1CC1 | 224.9 |
| methoxycarbonyl | COC(=O)CNC(=O)C(N)CO | COC(=O)CNC(=O)C([NH3+])CO | 225.1 |
| hydroxymethyl | NC(CO)C(=O)NCCO | [NH3+]C(CO)C(=O)NCCO | 226.0 |
| carbamoyl | NC(=O)CNC(=O)C(N)CO | NC(=O)CNC(=O)C([NH3+])CO | 226.8 |
| aminomethyl | NCCNC(=O)C(N)CO | NCCNC(=O)C([NH3+])CO | 227.6 |
| dimethylamino | CN(C)CNC(=O)C(N)CO | CN(C)CNC(=O)C([NH3+])CO | 227.9 |
| benzyl | NC(CO)C(=O)NCCc1ccccc1 | [NH3+]C(CO)C(=O)NCCc1ccccc1 | 229.9 |